## Computed heats of reaction (gas phase, 298.15 K, ±3 kJ/mol)

reaction: heat of reaction (kJ/mol); Gibbs energy of reaction (kJ/mol)
CC(=O)Nc1c[nH]c(C2CC2)n1 + nitric acid, O[N+](=O)[O-] ⇌ CC(=O)Nc1nc(C2CC2)[nH]c1[N+](=O)[O-] + water, O: -114; -105
CC(=O)Nc1c[nH]c(CN)n1 + water, O ⇌ acetic acid, CC(=O)O + NCc1nc(N)c[nH]1: 25; 18
CC(=O)Nc1c[nH]c(Cc2ccccc2)n1 + chlorine, ClCl ⇌ CC(=O)Nc1c[nH]c(C(Cl)c2ccccc2)n1 + hydrogen chloride, Cl: -113; -110
CC(=O)Nc1c[nH]c(Cl)n1 + chlorine, ClCl ⇌ CC(=O)Nc1nc(Cl)[nH]c1Cl + hydrogen chloride, Cl: -88; -87
CC(=O)Nc1c[nH]c(S(C)(=O)=O)n1 + water, O ⇌ acetic acid, CC(=O)O + CS(=O)(=O)c1nc(N)c[nH]1: 20; 13
CC(=O)Nc1c[nH]c(S)n1 + water, O ⇌ acetic acid, CC(=O)O + Nc1c[nH]c(S)n1: 22; 18
CC(=O)Nc1nc(C(=O)O)c[nH]1 + methylamine, CN ⇌ CNC(=O)c1c[nH]c(NC(C)=O)n1 + water, O: -39; -38
CC(=O)Nc1nc(C=O)c[nH]1 + chlorine, ClCl ⇌ CC(=O)Nc1nc(C=O)c(Cl)[nH]1 + hydrogen chloride, Cl: -102; -100
CC(=O)Nc1nc(Cc2ccccc2)c[nH]1 + nitric acid, O[N+](=O)[O-] ⇌ CC(=O)Nc1nc(Cc2ccccc2[N+](=O)[O-])c[nH]1 + water, O: -121; -112
CC(=O)Nc1nc(F)c[nH]1 + nitric acid, O[N+](=O)[O-] ⇌ CC(=O)Nc1nc(F)c([N+](=O)[O-])[nH]1 + water, O: -108; -102
CC(=O)Nc1nc(OC(C)=O)c[nH]1 + methane, C ⇌ ethane, CC + CC(=O)Oc1c[nH]c(NC=O)n1: 40; 39
CC(=O)Nc1nc(S(C)(=O)=O)c[nH]1 + chlorine, ClCl ⇌ CS(=O)(=O)c1c[nH]c(NC(=O)CCl)n1 + hydrogen chloride, Cl: -106; -101